**Bonds broken and formed, computed (gas phase, 298.15 K, bond dissociation enthalpies in kJ/mol, machine-learned potential, ±2 kJ/mol)**

NCc1cc(F)n[nH]1 + Br (hydrogen bromide) → NCBr + Fc1cc[nH]n1; broken C-C in NCc1cc(F)n[nH]1 438.5, Br-H in Br (hydrogen bromide) 364.7; formed C-Br in NCBr 285.1, C-H in Fc1cc[nH]n1 500.3; ΔH 803.2 - 785.4 = 17.8 kJ/mol

O=CCC(=O)c1ccnnc1 + ClCl (chlorine) → O=CCC(=O)Cl + Clc1ccnnc1; broken C-C in O=CCC(=O)c1ccnnc1 395.6, Cl-Cl in ClCl (chlorine) 242.0; formed C-Cl in O=CCC(=O)Cl 348.1, C-Cl in Clc1ccnnc1 394.8; ΔH 637.6 - 742.9 = -105.3 kJ/mol